**Conformers of C=CCCCCOC(C)=O, computed (isolated molecules, atoms numbered as in the SMILES, hydrogens last, ±0.1 kcal/mol)**

conformer	shape	energy above the lowest (kcal/mol)
1	C1-C2-C3-C4 119°; C2-C3-C4-C5 -65°; C3-C4-C5-C6 179°; C4-C5-C6-O7 63°; C5-C6-O7-C8 -178°	0.00
2	C1-C2-C3-C4 -122°; C2-C3-C4-C5 60°; C3-C4-C5-C6 57°; C4-C5-C6-O7 57°; C5-C6-O7-C8 -178°	0.04
3	C1-C2-C3-C4 -118°; C2-C3-C4-C5 -179°; C3-C4-C5-C6 -178°; C4-C5-C6-O7 -64°; C5-C6-O7-C8 179°	0.09
4	C1-C2-C3-C4 -121°; C2-C3-C4-C5 64°; C3-C4-C5-C6 178°; C4-C5-C6-O7 64°; C5-C6-O7-C8 -179°	0.10
5	C1-C2-C3-C4 119°; C2-C3-C4-C5 179°; C3-C4-C5-C6 -178°; C4-C5-C6-O7 -64°; C5-C6-O7-C8 178°	0.12